Conformers (computed, isolated molecules, atoms numbered as in the SMILES, hydrogens last, machine-learned potential, ±0.4 kJ/mol)

CC(=O)OCC[C@@H](CC=O)C(F)(F)F

conformer: shape | relative energy (kJ/mol)
1: C1-C2-O4-C5 -179°; C2-O4-C5-C6 81°; O4-C5-C6-C7 -163°; C5-C6-C7-C8 77°; C6-C7-C8-C9 -141° | 0.00
2: C1-C2-O4-C5 177°; C2-O4-C5-C6 -173°; O4-C5-C6-C7 59°; C5-C6-C7-C8 69°; C6-C7-C8-C9 -142° | 1.47
3: C1-C2-O4-C5 -178°; C2-O4-C5-C6 -83°; O4-C5-C6-C7 -63°; C5-C6-C7-C8 77°; C6-C7-C8-C9 -88° | 3.23
4: C1-C2-O4-C5 -180°; C2-O4-C5-C6 179°; O4-C5-C6-C7 55°; C5-C6-C7-C8 62°; C6-C7-C8-C9 -169° | 5.81
5: C1-C2-O4-C5 177°; C2-O4-C5-C6 102°; O4-C5-C6-C7 -74°; C5-C6-C7-C8 146°; C6-C7-C8-C9 -73° | 7.19

SN1CCCCC1

1: H8-S1-N2-C3 64°; S1 on N2 equatorial | 0.00
2: H8-S1-N2-C3 -67°; S1 on N2 axial | 8.23
3: H8-S1-N2-C3 117°; S1 on N2 equatorial | 11.17
4: H8-S1-N2-C3 117°; S1 on N2 axial | 14.90
5: H8-S1-N2-C3 -68° | 26.29

NC(=O)c1cc(N)cc(Br)c1

1: H12-N1-C2-O3 -9°; N1-C2-C4-C5 -160°; C5-C6-N7-H15 -24° | 0.00
2: H12-N1-C2-O3 158°; N1-C2-C4-C5 -24°; C5-C6-N7-H15 -28° | 3.48

CC(=O)C1=C[C@@H](c2ccccc2)C1

1: C1-C2-C4-C5 1°; C5-C6-C7-C8 45° | 0.00
2: C1-C2-C4-C5 177°; C5-C6-C7-C8 36° | 5.92

COCOC(=O)CBr

1: C1-O2-C3-O4 67°; O2-C3-O4-C5 82°; C3-O4-C5-O6 9°; O4-C5-C7-Br8 76° | 0.00
2: C1-O2-C3-O4 -70°; O2-C3-O4-C5 175°; C3-O4-C5-O6 4°; O4-C5-C7-Br8 75° | 2.08
3: C1-O2-C3-O4 -71°; O2-C3-O4-C5 -178°; C3-O4-C5-O6 -3°; O4-C5-C7-Br8 -81° | 4.39
4: C1-O2-C3-O4 72°; O2-C3-O4-C5 -180°; C3-O4-C5-O6 1°; O4-C5-C7-Br8 -174° | 6.26

C/C=C/C(=O)OCS

1: C2-C3-C4-O5 1°; C3-C4-O6-C7 -179°; C4-O6-C7-S8 78°; O6-C7-S8-H16 -79° | 0.00
2: C2-C3-C4-O5 178°; C3-C4-O6-C7 179°; C4-O6-C7-S8 -78°; O6-C7-S8-H16 78° | 2.17
3: C2-C3-C4-O5 -1°; C3-C4-O6-C7 -179°; C4-O6-C7-S8 -176°; O6-C7-S8-H16 -73° | 9.69
4: C2-C3-C4-O5 0°; C3-C4-O6-C7 180°; C4-O6-C7-S8 179°; O6-C7-S8-H16 179° | 20.34